**Computed reaction thermochemistry (isolated molecules, 298.15 K, ±0.4 to 1 kcal/mol)**

| reaction | type | heat of reaction (kcal/mol) |
| --- | --- | --- |
| CC(=O)COCC1CC1 + CO (methanol) -> COC(C)(O)COCC1CC1 | addition of methanol to the carbonyl group | -10.2 |
| CC(=O)COCC1CC1 + NO (hydroxylamine) -> CC(COCC1CC1)=NO + O (water) | oxime formation | -11.6 |
| CC(=O)COCC1CC1 + [H][H] (hydrogen) -> CC(O)COCC1CC1 | hydrogenation of the C=O bond | -16.3 |
| CC(=O)COCC1CC1 + ClCl (chlorine) -> O=C(CCl)COCC1CC1 + Cl (hydrogen chloride) | chlorination of a saturated carbon | -24.6 |
| OCc1cnc(C2CC2)nc1 -> O=Cc1cnc(C2CC2)nc1 + [H][H] (hydrogen) | loss of hydrogen from the alcohol | 14.9 |
| OCc1cnc(C2CC2)nc1 + [H][H] (hydrogen) -> CCCc1ncc(CO)cn1 | opening of the three-membered ring with hydrogen | -33.9 |
| OCc1cnc(C2CC2)nc1 + C (methane) -> CO (methanol) + Cc1cnc(C2CC2)nc1 | exchange of groups with methane | 4.1 |
| OCc1cnc(C2CC2)nc1 + [H][H] (hydrogen) -> CC(C)c1ncc(CO)cn1 | opening of the three-membered ring with hydrogen | -35.1 |
| C=C(C)CC(=O)OC(C)CCC(C)=O + C=CC=C (1,3-butadiene) -> CC(=O)CCC(C)OC(=O)CC1(C)CC=CCC1 | Diels-Alder reaction with 1,3-butadiene | -39.6 |
| C=C(C)CC(=O)OC(C)CCC(C)=O + [H][H] (hydrogen) -> C=C(C)CC(=O)OC(C)CCC(C)O | hydrogenation of the C=O bond | -13.9 |
| C=C(C)CC(=O)OC(C)CCC(C)=O + NO (hydroxylamine) -> C=C(C)CC(=O)OC(C)CCC(C)=NO + O (water) | oxime formation | -11.6 |
| C=C(C)CC(=O)OC(C)CCC(C)=O + CN (methylamine) -> C=C(C)CC(=O)OC(C)CCC(C)=NC + O (water) | imine formation with methylamine | 0.0 |
| CC(=O)c1nsnc1S + CO (methanol) -> COC(C)(O)c1nsnc1S | addition of methanol to the carbonyl group | -7.8 |
| CC(=O)c1nsnc1S + NO (hydroxylamine) -> CC(=NO)c1nsnc1S + O (water) | oxime formation | -11.2 |
| CC(=O)c1nsnc1S + CN (methylamine) -> CN=C(C)c1nsnc1S + O (water) | imine formation with methylamine | -3.0 |
| CC(=O)c1nsnc1S + ClCl (chlorine) -> O=C(CCl)c1nsnc1S + Cl (hydrogen chloride) | chlorination of a saturated carbon | -23.3 |
| OB(O)C1CCCSC1 + ClCl (chlorine) -> OB(O)C1CSCCC1Cl + Cl (hydrogen chloride) | chlorination of a saturated carbon | -32.8 |
| OB(O)C1CCCSC1 + ClCl (chlorine) -> OB(O)C1CCCSC1Cl + Cl (hydrogen chloride) | chlorination of a saturated carbon | -29.0 |
| OB(O)C1CCCSC1 + OO (hydrogen peroxide) -> O=S1CCCC(B(O)O)C1 + O (water) | oxidation of the sulfur atom with hydrogen peroxide | -53.8 |
| CS(=O)(=O)c1cc(S)n[nH]1 + ClCl (chlorine) -> O=S(=O)(CCl)c1cc(S)n[nH]1 + Cl (hydrogen chloride) | chlorination of a saturated carbon | -22.8 |
| CS(=O)(=O)c1cc(S)n[nH]1 + O[N+](=O)[O-] (nitric acid) -> CS(=O)(=O)c1[nH]nc(S)c1[N+](=O)[O-] + O (water) | nitration of the aromatic ring with nitric acid | -24.9 |
| CS(=O)(=O)c1cc(S)n[nH]1 + ClCl (chlorine) -> CS(=O)(=O)c1[nH]nc(S)c1Cl + Cl (hydrogen chloride) | chlorination of the aromatic ring | -25.2 |
| CC(=O)NC=CC(C=O)S(C)(=O)=O + C (methane) -> CC (ethane) + CS(=O)(=O)C(C=O)C=CNC=O | exchange of groups with methane | 9.7 |
| CC(=O)NC=CC(C=O)S(C)(=O)=O + Br (hydrogen bromide) -> CC(=O)NCC(Br)C(C=O)S(C)(=O)=O | addition of hydrogen bromide to the C=C bond | -12.4 |
| CC(=O)NC=CC(C=O)S(C)(=O)=O + ClCl (chlorine) -> CC(=O)NC=CC(Cl)(C=O)S(C)(=O)=O + Cl (hydrogen chloride) | chlorination of a saturated carbon | -23.6 |
| CC(=O)NC=CC(C=O)S(C)(=O)=O + CN (methylamine) -> CN=CC(C=CNC(C)=O)S(C)(=O)=O + O (water) | imine formation with methylamine | -4.5 |
| N#CC1CCCCC1S + O (water) -> NC(=O)C1CCCCC1S | addition of water to the C≡N bond | -18.0 |
| N#CC1CCCCC1S + ClCl (chlorine) -> N#CC1CCC(Cl)CC1S + Cl (hydrogen chloride) | chlorination of a saturated carbon | -30.8 |
| N#CC1CCCCC1S + C (methane) -> C#N (hydrogen cyanide) + CC1CCCCC1S | exchange of groups with methane | 9.5 |
| N#CC1CCCCC1S + ClCl (chlorine) -> N#CC1C(S)CCCC1Cl + Cl (hydrogen chloride) | chlorination of a saturated carbon | -28.8 |
| CC(=O)c1ccc2cccc([N+](=O)[O-])c2c1 + ClCl (chlorine) -> CC(=O)c1cc2c([N+](=O)[O-])cccc2cc1Cl + Cl (hydrogen chloride) | chlorination of the aromatic ring | -23.2 |
| CC(=O)c1ccc2cccc([N+](=O)[O-])c2c1 + O[N+](=O)[O-] (nitric acid) -> CC(=O)c1ccc2ccc([N+](=O)[O-])c([N+](=O)[O-])c2c1 + O (water) | nitration of the aromatic ring with nitric acid | -21.5 |
| CC(=O)c1ccc2cccc([N+](=O)[O-])c2c1 + ClCl (chlorine) -> O=C(CCl)c1ccc2cccc([N+](=O)[O-])c2c1 + Cl (hydrogen chloride) | chlorination of a saturated carbon | -23.8 |
| CC(=O)c1ccc2cccc([N+](=O)[O-])c2c1 + NO (hydroxylamine) -> CC(=NO)c1ccc2cccc([N+](=O)[O-])c2c1 + O (water) | oxime formation | -10.7 |
| O=C(O)Cc1ccc[nH]1 + C (methane) -> CCc1ccc[nH]1 + O=CO (formic acid) | exchange of groups with methane | 10.6 |
| O=C(O)Cc1ccc[nH]1 + CN (methylamine) -> CNC(=O)Cc1ccc[nH]1 + O (water) | condensation of the acid with methylamine | -7.9 |
| O=C(O)Cc1ccc[nH]1 + CO (methanol) -> COC(=O)Cc1ccc[nH]1 + O (water) | esterification with methanol | -5.2 |
| O=C(O)Cc1ccc[nH]1 + O[N+](=O)[O-] (nitric acid) -> O=C(O)Cc1cc([N+](=O)[O-])c[nH]1 + O (water) | nitration of the aromatic ring with nitric acid | -31.1 |
| FC(F)(F)c1cccc(C2CC2)c1Cl + ClCl (chlorine) -> FC(F)(F)c1c(Cl)ccc(C2CC2)c1Cl + Cl (hydrogen chloride) | chlorination of the aromatic ring | -21.1 |
| FC(F)(F)c1cccc(C2CC2)c1Cl + ClCl (chlorine) -> FC(F)(F)c1cccc(C2(Cl)CC2)c1Cl + Cl (hydrogen chloride) | chlorination of a saturated carbon | -27.7 |
| FC(F)(F)c1cccc(C2CC2)c1Cl + ClCl (chlorine) -> FC(F)(F)c1cccc(C2CC2Cl)c1Cl + Cl (hydrogen chloride) | chlorination of a saturated carbon | -27.9 |
| FC(F)(F)c1cccc(C2CC2)c1Cl + ClCl (chlorine) -> FC(F)(F)c1cc(Cl)cc(C2CC2)c1Cl + Cl (hydrogen chloride) | chlorination of the aromatic ring | -28.2 |
| [SiH3]CC1CO1 + ClCl (chlorine) -> [SiH3]CC1(Cl)CO1 + Cl (hydrogen chloride) | chlorination of a saturated carbon | -31.6 |
| [SiH3]CC1CO1 + O (water) -> OCC(O)C[SiH3] | opening of the epoxide with water | -22.6 |
| [SiH3]CC1CO1 + C (methane) -> CC1CO1 (methyloxirane) + C[SiH3] | exchange of groups with methane | 0.1 |
| [SiH3]CC1CO1 + ClCl (chlorine) -> [SiH3]CC1OC1Cl + Cl (hydrogen chloride) | chlorination of a saturated carbon | -31.0 |